Reaction enthalpies from bond strengths, calculated (gas phase, 298.15 K, bond dissociation enthalpies in kcal/mol, ±0.5 kcal/mol)

Oc1ncc(Br)cn1 + CCl (chloromethane) → CBr (bromomethane) + Oc1ncc(Cl)cn1; broken Br-C in Oc1ncc(Br)cn1 83.0, C-Cl in CCl (chloromethane) 83.6; formed Br-C in CBr (bromomethane) 70.2, C-Cl in Oc1ncc(Cl)cn1 97.5; ΔH 166.6 - 167.7 = -1.1 kcal/mol